Conformers of NCO/C(=C/c1cn(CC(N)=O)nn1)CN, computed (isolated molecules, atoms numbered as in the SMILES, hydrogens last, from a machine-learned potential, ±0.1 kcal/mol):

conformer: shape, ΔE (kcal/mol)
1: H17-N1-C2-O3 -59°; N1-C2-O3-C4 -75°; C2-O3-C4-C5 -3°; C4-C5-C6-C7 28°; C7-N8-C9-C10 -103°; hydrogen bond N11-H···N13 2.19 Å, 0.00
2: H17-N1-C2-O3 60°; N1-C2-O3-C4 -177°; C2-O3-C4-C5 -5°; C4-C5-C6-C7 160°; C7-N8-C9-C10 -96°; hydrogen bond N11-H···N13 2.23 Å, 0.34
3: H17-N1-C2-O3 -61°; N1-C2-O3-C4 -178°; C2-O3-C4-C5 -3°; C4-C5-C6-C7 -14°; C7-N8-C9-C10 -98°; hydrogen bond N11-H···N13 2.21 Å, 2.35
4: H17-N1-C2-O3 58°; N1-C2-O3-C4 71°; C2-O3-C4-C5 -127°; C4-C5-C6-C7 160°; C7-N8-C9-C10 -99°; hydrogen bond N11-H···N13 2.23 Å, 2.95
5: H17-N1-C2-O3 137°; N1-C2-O3-C4 -178°; C2-O3-C4-C5 0°; C4-C5-C6-C7 156°; C7-N8-C9-C10 -96°; hydrogen bond N11-H···N13 2.23 Å, 3.43